# Computed reaction enthalpies from bond strengths (gas phase, 298.15 K, bond dissociation enthalpies in kcal/mol, ±0.6 kcal/mol)

C=CC(F)(F)c1cncnc1 + chlorine, ClCl → FC(F)(Cl)c1cncnc1 + vinyl chloride, C=CCl
Broken: C-C in C=CC(F)(F)c1cncnc1 97.3, Cl-Cl in chlorine, ClCl 57.8
Formed: C-Cl in FC(F)(Cl)c1cncnc1 77.9, C-Cl in vinyl chloride, C=CCl 94.6
ΔH = 155.1 - 172.5 = -17.4 kcal/mol